Geometry, computed (isolated molecules, Å, at the energy minimum)

c1nncn1CN[C@H]1N[C@H]2CCS[C@H]2N1, C8H14N6S:

Rotational constants (GHz): 1.135, 0.294, 0.275

29
c1nncn1CN[C@H]1N[C@H]2CCS[C@H]2N1 C8H14N6S
H 2.1978 0.7514 0.7726
H -3.6105 -1.2433 -0.3152
H -2.0063 0.6132 -0.3258
N -0.0432 -0.0672 1.9856
H -3.2038 -2.5464 0.8024
H 1.6034 2.9588 -2.3276
C -2.8000 -1.6892 0.2632
H -2.9073 -0.5596 2.1037
N 3.1457 1.7972 -3.2107
H -1.4207 -1.4042 -1.3987
H -1.8574 -3.0906 -1.1200
S -0.2284 -2.3625 0.4792
C 3.4163 0.4678 -1.5285
N -1.8677 0.5854 0.6743
C -0.4850 0.9208 0.9979
H 3.7600 -0.3157 -0.8758
H -0.4038 1.9141 1.4456
H 1.6364 2.3955 0.4289
C -2.2231 -0.7077 1.2648
N 0.3167 0.9289 -0.2122
H -0.1904 0.2858 2.9228
C -1.6513 -2.1426 -0.6306
C -0.8771 -1.2415 1.7828
C 2.3117 2.1515 -2.2706
N 3.8579 0.7103 -2.7324
H -0.9499 -1.8078 2.7072
N 2.4409 1.3510 -1.1765
C 1.6728 1.3757 0.0447
H 0.3663 -0.0291 -0.5513

c1nncn1CN[C@H]1N[C@H]2SCC[C@@H]2N1, C8H14N6S:

Rotational constants (GHz): 1.705, 0.236, 0.228

29
c1nncn1CN[C@H]1N[C@H]2SCC[C@@H]2N1 C8H14N6S
H -1.1203 0.7063 0.8706
H 0.5701 -1.5792 1.7757
H 1.7776 -0.6460 2.6744
H 1.3501 1.2018 1.2895
C 0.1726 -1.1281 -3.0466
N 0.0247 1.6184 -0.6865
S 1.0564 1.4880 -3.3520
H 1.3533 -0.4183 -1.4228
H -0.8723 -1.1662 -3.3594
H 0.5638 -2.1432 -3.0294
C -0.0658 1.0249 -2.0077
N 0.9586 0.3048 1.0403
N -1.3602 0.8824 4.6318
C 0.8274 -0.5914 2.1496
H -1.4564 -0.7758 -0.7692
N -0.4709 -0.7268 -0.5279
C 0.3046 -0.4152 -1.7272
H 0.5696 -0.2323 -5.0126
H -0.6562 2.3529 -0.5625
H 2.0228 -0.5984 -4.0808
N -0.2122 -0.2322 3.1190
C 0.9965 -0.2457 -4.0139
C -0.2414 0.4974 0.2514
H -1.0886 1.0685 -2.3992
C -0.2099 0.7903 4.0177
N -2.1706 -0.1142 4.1206
H 0.6424 1.4243 4.1916
H -1.8003 -1.5930 2.6399
C -1.4651 -0.7540 3.2254

c1nnn(CCC[C@H]2CCCCCS2)n1, C10H18N4S:

Rotational constants (GHz): 0.920, 0.331, 0.298

33
c1nnn(CCC[C@H]2CCCCCS2)n1 C10H18N4S
H -0.4736 2.3277 -3.0006
C 0.5230 -0.2559 -0.5118
H -1.2706 -2.7555 4.4554
N -1.7846 -2.6663 2.4044
S -0.0288 0.1935 -2.1880
C -0.5884 1.9097 -1.9999
H -2.2081 -0.5629 -0.0714
H 1.8142 1.8689 0.9769
H 2.0259 2.3406 -2.0292
C 0.3600 -1.7674 -0.3344
H -1.3141 -2.2457 -1.6139
C 0.1742 2.7575 -0.9880
H -0.1190 0.2579 0.2057
H -1.0526 -3.3817 -0.2945
H 2.3543 -0.4325 0.5778
H -3.0854 -2.0900 0.1093
H -0.1829 2.5298 0.0184
H -1.6516 1.9169 -1.7616
H 2.1433 3.5853 -0.8016
N -1.8154 -1.5796 1.6517
C -1.4040 -2.1609 3.5711
C 2.2385 1.6153 0.0008
H 1.0537 -2.2807 -1.0051
C 1.6986 2.6142 -1.0230
N -1.2073 -0.8302 3.5249
C -2.1202 -1.6037 0.2296
H -0.1078 3.7957 -1.1761
N -1.4728 -0.4756 2.2884
C -1.0415 -2.3249 -0.5621
H 0.6841 -2.0075 0.6822
C 1.9821 0.1386 -0.2787
H 2.5588 -0.1829 -1.1495
H 3.3180 1.7523 0.0929

c1nnn(CCCc2cc3c(c4c2NCS4)CCCS3)n1, C14H17N5S2:

Rotational constants (GHz): 0.481, 0.165, 0.133

38
c1nnn(CCCc2cc3c(c4c2NCS4)CCCS3)n1 C14H17N5S2
H 1.3325 1.6075 -1.6980
S 3.4886 -0.0899 -1.8570
H -1.6108 2.1720 0.5726
C 0.9539 -0.8412 1.2086
C -0.8867 2.1711 -0.2425
S 0.5534 -1.8963 2.5580
C -2.4137 0.7693 -1.7248
H -1.4785 -1.0804 3.6293
H -1.8179 -0.1094 -1.4866
N -1.0561 0.1629 1.9892
C -0.6348 -0.6083 3.1360
H 3.1466 -2.2318 1.6963
H -0.0983 0.0272 3.8382
H -2.2637 2.9014 -1.7423
H 4.9530 -2.8786 0.0967
H -6.2442 1.6502 0.3889
C 2.0505 -0.9984 0.3654
H -0.3792 3.1372 -0.2140
N -4.5750 1.5624 -0.9100
H 3.6044 -2.4820 -2.0101
H 2.5545 -3.0630 0.2797
C 3.0154 -2.1286 0.6171
C -1.6029 2.0476 -1.5890
N -3.5383 0.7505 -0.8012
H -1.9081 -0.2046 1.5775
C 2.1589 -0.0876 -0.6977
H -2.8220 0.6673 -2.7274
C 4.2167 -1.7095 -1.5432
H 4.9220 -1.1430 0.3964
N -3.6012 -0.0573 0.2393
H -0.8729 2.0536 -2.3996
C 1.2093 0.9191 -0.8697
C 4.3702 -1.9687 -0.0553
C -0.0001 0.1701 1.0380
H 5.1805 -1.6857 -2.0491
C -5.2999 1.2025 0.1424
C 0.1206 1.0740 -0.0105
N -4.7267 0.2186 0.8583

c1nnn(CN(CCC[C@]23CCCC[C@H]2CCC3)c2nnco2)n1, C16H25N7O:

Rotational constants (GHz): 0.436, 0.113, 0.104

49
c1nnn(CN(CCC[C@]23CCCC[C@H]2CCC3)c2nnco2)n1 C16H25N7O
C -0.3543 0.4769 0.0408
C 3.7934 -0.3471 -1.2432
N -6.4947 -0.1200 1.1979
C 2.5395 -2.6429 0.5505
O -3.9078 0.9171 -2.3576
H -3.3475 2.5437 0.9640
H 4.3370 2.4300 0.7338
C -1.7800 0.4236 0.5629
C 2.0797 -0.2343 0.6382
H -0.3353 0.0378 -0.9552
C 2.6292 1.1489 0.9980
H 0.2503 -1.3356 0.9881
N -4.7810 1.0703 0.9242
H 3.4602 -3.2185 0.4684
C 2.7582 -1.3789 1.4120
N -3.1596 -1.0261 -3.1034
N -4.6154 0.6010 2.1535
N -2.5694 -0.7759 -1.8509
H 1.7978 -3.3039 0.9964
C -3.0407 0.3682 -1.4758
C -3.9252 -0.0279 -3.3404
H 2.5605 1.2845 2.0815
H 3.8229 -1.1802 1.5329
H 0.4559 0.0790 1.9942
H -4.5649 0.1408 -4.1859
C 0.5762 -0.2919 0.9697
H 4.7561 0.7651 1.0773
H 1.6930 -0.0944 -1.5107
H 2.5800 -2.6408 -1.6553
H -2.0851 -0.6132 0.7254
H 1.9874 1.9129 0.5489
H 5.2102 1.2837 -1.3030
C 2.0656 -2.1402 -0.8348
H 2.3369 -1.4762 2.4138
C -3.7743 1.8689 0.2296
H 3.5368 1.7678 -1.5308
C 4.0572 1.3965 0.5226
C -5.7067 -0.1369 2.2932
H -1.8562 0.9411 1.5184
C 4.1901 1.0960 -0.9645
N -5.8868 0.6499 0.3312
C 2.3504 -0.6358 -0.8266
N -2.7251 1.0822 -0.3511
H -0.0511 1.5217 -0.0504
H 4.4744 -1.0147 -0.7053
H 0.9994 -2.3254 -0.9669
H -4.3036 2.4220 -0.5388
H -5.9378 -0.6859 3.1867
H 3.9042 -0.5829 -2.3035

c1nnn(CO[C@H]2CC[C@@H]3CCC[C@H]3C2)n1, C11H18N4O:

Rotational constants (GHz): 0.985, 0.319, 0.262

34
c1nnn(CO[C@H]2CC[C@@H]3CCC[C@H]3C2)n1 C11H18N4O
H -0.5447 -1.5570 0.5589
H -1.0974 2.4816 -1.4309
H -0.6502 0.0786 2.6476
N 0.2987 -2.8296 -3.0669
H -0.2081 -3.6911 0.0358
H 1.4673 0.2855 -0.7834
C -0.4248 2.7788 1.8236
C -0.3587 2.4746 -0.6309
C 1.0934 -0.8283 1.7439
H 2.1439 -0.5788 1.5737
H 1.3910 1.8161 1.2116
C 0.3784 0.3570 2.3958
H -0.6990 -2.1817 -4.8147
C -0.2949 1.1420 0.1079
N -1.5080 -2.5986 -1.7974
C 0.4384 -0.0085 -0.5559
C 0.4776 -1.1933 0.4018
C 0.3539 1.5282 1.4325
H -1.3215 0.8196 0.3303
N -1.8504 -2.2410 -3.0091
C 0.5314 -3.3109 -0.6709
H -1.6939 3.8670 0.4114
H -1.3761 2.4799 2.2701
N -0.2330 -2.9473 -1.8601
H 0.6148 2.6783 -1.0824
O 1.2643 -2.2590 -0.1597
H 0.8749 0.6215 3.3310
H -0.0371 -0.2960 -1.4957
C -0.6676 3.5104 0.4798
H 1.0721 -1.7041 2.3936
H 1.2305 -4.0854 -0.9678
C -0.7388 -2.3895 -3.7619
H 0.0969 3.3979 2.5522
H -0.0229 4.3829 0.3865